Conformers of CC(=O)C[C@@H]1C[C@H]1C[C@H](O)NC(C)=O (calculated, gas phase, atoms numbered as in the SMILES, hydrogens last, ±0.4 kJ/mol)

conformer: shape, ΔE (kJ/mol)
1: C1-C2-C4-C5 167°; C2-C4-C5-C6 151°; C6-C7-C8-C9 140°; C7-C8-C9-O10 -180°; C8-C9-O10-H27 -71°; hydrogen bond O10-H···O14 2.00 Å; hydrogen bond N11-H···O3 2.12 Å, 0.00
2: C1-C2-C4-C5 179°; C2-C4-C5-C6 152°; C6-C7-C8-C9 65°; C7-C8-C9-O10 -171°; C8-C9-O10-H27 -177°; hydrogen bond O10-H···O14 2.02 Å; hydrogen bond N11-H···O3 2.07 Å, 0.54
3: C1-C2-C4-C5 87°; C2-C4-C5-C6 -91°; C6-C7-C8-C9 162°; C7-C8-C9-O10 62°; C8-C9-O10-H27 176°; hydrogen bond O10-H···O14 2.15 Å, 9.84
4: C1-C2-C4-C5 167°; C2-C4-C5-C6 149°; C6-C7-C8-C9 147°; C7-C8-C9-O10 49°; C8-C9-O10-H27 -70°; hydrogen bond O10-H···O3 2.12 Å; hydrogen bond N11-H···O3 2.23 Å, 10.02
5: C1-C2-C4-C5 179°; C2-C4-C5-C6 37°; C6-C7-C8-C9 -94°; C7-C8-C9-O10 176°; C8-C9-O10-H27 -180°; hydrogen bond O10-H···O14 2.06 Å, 17.50